Geometry (calculated, gas phase, Å, at the energy minimum)

26
C12H11NO2
C -0.8097 1.3865 -1.2526
C -2.3769 0.2007 0.1471
C -2.1155 1.0386 -0.9300
C 2.8255 0.9533 -0.2236
H -1.0315 -2.3616 -0.2416
C 3.8294 1.5958 -1.0108
C 3.1710 2.2319 -2.0095
H -0.6075 2.0381 -2.0895
N -1.2312 -3.0629 0.4461
C -1.3276 -0.3002 0.9208
H -0.8441 -1.1415 2.8344
C -1.6198 -2.7342 1.7022
C 1.6286 1.2480 -0.8058
H -2.9331 1.4251 -1.5219
H 0.7929 -0.3327 1.1914
C -1.5974 -1.2487 2.0536
H 2.9765 0.3561 0.6577
H -3.3961 -0.0675 0.3928
H 3.4901 2.8383 -2.8364
H -1.2681 -4.0295 0.1804
O -1.9485 -3.5630 2.5279
O 1.8314 2.0328 -1.9025
C -0.0228 0.0550 0.5941
H -2.5601 -1.0398 2.5177
H 4.8927 1.5854 -0.8531
C 0.2519 0.8960 -0.4888

Structure: NC(=O)Cc1cccc(-c2ccco2)c1